Calculated reaction enthalpies from bond strengths (gas phase, 298.15 K, bond dissociation enthalpies in kJ/mol, ±3 kJ/mol):

CN(C)c1cccc(NC(=O)CCl)c1 + F (hydrogen fluoride) → FCCl + CN(C)c1cccc(NC=O)c1: ΔH 75.1 kJ/mol
  broken: C-C in CN(C)c1cccc(NC(=O)CCl)c1 355.9, F-H in F (hydrogen fluoride) 570.3
  formed: C-F in FCCl 459.0, C-H in CN(C)c1cccc(NC=O)c1 392.1